**Calculated proton affinities (gas phase, 298.15 K, machine-learned potential, ±0.02 eV)**

N#CC(CC(F)(F)F)C1CCC1:

ion formed,atom,proton affinity (eV)
[NH+]#CC(CC(F)(F)F)C1CCC1,N,8.277

CSC1CCCCC1C1CC1:

ion formed,atom,proton affinity (eV)
C[SH+]C1CCCCC1C1CC1,S,9.085